Reaction enthalpies from bond strengths, calculated (gas phase, 298.15 K, bond dissociation enthalpies in kJ/mol, ±1.9 kJ/mol)

CNCC(N)=O + [H][H] (hydrogen) → C (methane) + NCC(N)=O
Broken: C-N in CNCC(N)=O 340.4, H-H in [H][H] (hydrogen) 435.4
Formed: C-H in C (methane) 438.0, N-H in NCC(N)=O 416.9
ΔH = 775.8 - 854.9 = -79.1 kJ/mol

NC(=O)C1CCCOC1 + [H][H] (hydrogen) → O=CC1CCCOC1 + N (ammonia)
Broken: C-N in NC(=O)C1CCCOC1 418.6, H-H in [H][H] (hydrogen) 435.4
Formed: C-H in O=CC1CCCOC1 374.6, N-H in N (ammonia) 448.6
ΔH = 854.0 - 823.2 = 30.8 kJ/mol